# Calculated reaction thermochemistry (isolated molecules, 298.15 K, from a machine-learned potential, ±4 kJ/mol)

reaction                                                                                                 type                                             reaction enthalpy (kJ/mol)  Gibbs energy of reaction (kJ/mol)
CC(=O)NC1CCc2nocc2CC1[N+](=O)[O-] + O[N+](=O)[O-] = CC(=O)NC1CCc2noc([N+](=O)[O-])c2CC1[N+](=O)[O-] + O  nitration of the aromatic ring with nitric acid  -79.5                       -73.6
CC(=O)NC1CCc2nocc2CC1[N+](=O)[O-] + ClCl = CC(=O)NC1CCc2noc(Cl)c2CC1[N+](=O)[O-] + Cl                    chlorination of the aromatic ring                -108.5                      -107.8
CC(=O)NC1CCc2nocc2CC1[N+](=O)[O-] + O = CC(=O)O + NC1CCc2nocc2CC1[N+](=O)[O-]                            hydrolysis of the C(=O)-N bond                   22.4                        15.5
CC(=O)NC1CCc2nocc2CC1[N+](=O)[O-] + ClCl = CC(=O)NC1CCc2nocc2C(Cl)C1[N+](=O)[O-] + Cl                    chlorination of a saturated carbon               -99.1                       -95.0
CC(=O)NC1CCc2nocc2CC1[N+](=O)[O-] + 3 [H][H] = CC(=O)NC1CCc2nocc2CC1N + 2 O                              reduction of the nitro group with hydrogen       -438.9                      -426.3
CC(=O)NC1CCc2nocc2CC1[N+](=O)[O-] + C = CC + O=CNC1CCc2nocc2CC1[N+](=O)[O-]                              exchange of groups with methane                  43.6                        40.7
CC(=O)NC1CCc2nocc2CC1[N+](=O)[O-] + ClCl = CC(=O)NC1C(Cl)Cc2nocc2CC1[N+](=O)[O-] + Cl                    chlorination of a saturated carbon               -121.4                      -120.1
CC(=O)NC1CN(C)OC1(Cl)NC(C)=O + ClCl = CC(=O)NC1C(Cl)N(C)OC1(Cl)NC(C)=O + Cl                              chlorination of a saturated carbon               -123.7                      -120.1
CC(=O)NC1CN(C)OC1(Cl)NC(C)=O + C = CC + CC(=O)NC1(Cl)ON(C)CC1NC=O                                        exchange of groups with methane                  44.9                        44.5
CC(=O)NC1CN(C)OC1(Cl)NC(C)=O + O = CC(=O)NC1(Cl)ON(C)CC1N + CC(=O)O                                      hydrolysis of the C(=O)-N bond                   15.3                        9.3
CC(=O)NC1CN(C)OC1(Cl)NC(C)=O + O = CC(=O)NC1CN(C)OC1(O)NC(C)=O + Cl                                      exchange of chlorine for hydroxyl                -29.1                       -25.1
CC(=O)NC1CN(C)OC1(Cl)NC(C)=O = CC(=O)NC1=C(NC(C)=O)ON(C)C1 + Cl                                          loss of hydrogen chloride                        53.2                        6.4
CC(=O)NC1CN(C)OC1(Cl)NC(C)=O + O = CC(=O)NC1CN(C)OC1(N)Cl + CC(=O)O                                      hydrolysis of the C(=O)-N bond                   0.5                         -8.8
CC(=O)NC1CN(C)OC1(Cl)NC(C)=O + ClCl = CC(=O)NC1CN(CCl)OC1(Cl)NC(C)=O + Cl                                chlorination of a saturated carbon               -118.4                      -115.9